Proton affinities, calculated (gas phase, 298.15 K, ±0.6 kcal/mol)

**Nc1ccc(-c2ccc(C3CC3)s2)cc1**

ion formed: atom, proton affinity (kcal/mol)
[NH3+]c1ccc(-c2ccc(C3CC3)s2)cc1: N, 213.1

**Nc1ccc(-c2ccc(OC(F)(F)F)s2)cc1**

[NH3+]c1ccc(-c2ccc(OC(F)(F)F)s2)cc1: N, 208.4
Nc1ccc(-c2ccc([OH+]C(F)(F)F)s2)cc1: O, 165.9

**Nc1ccc(Cc2ccccc2)s1**

[NH3+]c1ccc(Cc2ccccc2)s1: N, 210.5

**Nc1ccc(F)s1**

[NH3+]c1ccc(F)s1: N, 202.8